Relaxed molecules: calculated positions (Å); atoms in no particular order

{"atoms": ["C", "H", "H", "C", "F", "C", "C", "C", "F", "H", "H", "C", "H", "H", "C", "C", "F", "C", "C", "C", "F", "C", "H", "H", "H", "F"],
 "positions": [[-0.55, -0.64, 0.25], [-1.05, 0.64, -3.6], [0.14, 2.29, -4.85], [0.04, 0.76, -1.74], [-0.92, -1.2, 5.12], [-1.54, -1.46, 0.8], [-0.27, -2.04, 4.3], [-0.71, -0.17, -1.12], [0.99, -2.11, 4.74], [-2.39, -1.73, 0.19], [-2.22, -2.56, 2.51], [0.66, -0.78, 2.35], [1.52, -0.52, 2.95], [1.88, 2.69, -2.31], [-0.22, 1.15, -3.11], [-0.35, -1.58, 2.88], [-0.82, -3.24, 4.47], [-1.45, -1.93, 2.1], [1.59, 2.88, -3.34], [0.56, -0.31, 1.05], [2.68, 2.65, -4.13], [0.44, 2.08, -3.83], [0.86, 1.23, -1.21], [1.36, 0.29, 0.64], [-1.54, -0.6, -1.67], [1.3, 4.21, -3.45]]}

Bonds of each atom but hydrogen, with their lengths:
C1: C6 1.40, C8 1.46, C20 1.41
C4: C8 1.35, C15 1.45, H23 1.08
F5: C7 1.34
C6: C1 1.40, H10 1.08, C18 1.39
C7: F5 1.34, F9 1.34, C16 1.49, F17 1.33
C8: C1 1.46, C4 1.35, H25 1.08
F9: C7 1.34
C12: H13 1.08, C16 1.39, C20 1.39
C15: H2 1.09, C4 1.45, C22 1.35
C16: C7 1.49, C12 1.39, C18 1.39
F17: C7 1.33
C18: C6 1.39, H11 1.08, C16 1.39
C19: H14 1.09, F21 1.37, C22 1.48, F26 1.37
C20: C1 1.41, C12 1.39, H24 1.08
F21: C19 1.37
C22: H3 1.08, C15 1.35, C19 1.48
F26: C19 1.37

Double bonds: C4=C8, C15=C22
Aromatic bonds: C1:C6, C1:C20, C6:C18, C12:C16, C12:C20, C16:C18

SMILES: FC(F)/C=C\C=C\c1ccc(C(F)(F)F)cc1

Atoms in the order of the SMILES: F26, C19, F21, C22, C15, C4, C8, C1, C20, C12, C16, C7, F9, F17, F5, C18, C6

{"atoms": ["H", "Si", "C", "C", "H", "H", "H", "C", "C", "H", "H", "C", "C", "H", "H", "C", "H", "H", "H", "C", "N", "H", "H", "H", "C", "H", "C", "H", "H", "H", "H"],
 "positions": [[1.73, 0.24, -0.56], [-0.38, -1.66, 0.52], [-0.18, 0.22, 0.44], [0.29, -2.44, -1.04], [0.17, -3.53, -1.0], [-2.33, -3.15, 0.84], [2.47, 2.46, 0.23], [-2.19, -2.07, 0.71], [-0.86, 2.36, -0.73], [1.86, 0.25, 1.18], [0.42, -3.38, 2.11], [1.42, 2.17, 0.32], [0.61, 2.8, -0.82], [-2.05, 0.58, -0.62], [-1.42, 2.78, -1.57], [1.18, 2.41, -2.12], [-2.77, -1.77, -0.17], [-0.59, 0.61, 1.39], [1.05, 2.59, 1.26], [0.56, -2.3, 2.01], [1.62, 2.08, -3.13], [1.35, -2.23, -1.17], [0.67, 3.88, -0.76], [0.22, -1.84, 2.93], [1.28, 0.65, 0.35], [-1.27, 2.78, 0.19], [-0.99, 0.84, -0.7], [1.63, -2.12, 1.92], [-0.64, 0.44, -1.66], [-2.62, -1.58, 1.58], [-0.23, -2.08, -1.92]]}

Bonds of each atom but hydrogen, with their lengths:
Si2: C3 1.89, C4 1.87, C8 1.87, C20 1.87
C3: Si2 1.89, H18 1.11, C25 1.52, C27 1.53
C4: Si2 1.87, H5 1.10, H22 1.09, H31 1.08
C8: Si2 1.87, H6 1.10, H17 1.10, H30 1.09
C9: C13 1.54, H15 1.09, H26 1.09, C27 1.53
C12: H7 1.09, C13 1.53, H19 1.09, C25 1.53
C13: C9 1.54, C12 1.53, C16 1.47, H23 1.08
C16: C13 1.47, N21 1.15
C20: Si2 1.87, H11 1.09, H24 1.08, H28 1.09
N21: C16 1.15
C25: H1 1.09, C3 1.52, H10 1.09, C12 1.53
C27: C3 1.53, C9 1.53, H14 1.09, H29 1.10

Triple bond: C16#N21

SMILES: C[Si](C)(C)[C@@H]1CC[C@H](C#N)CC1

Atoms in the order of the SMILES: C20, Si2, C4, C8, C3, C27, C9, C13, C16, N21, C12, C25

{"atoms": ["C", "C", "H", "H", "C", "H", "O", "H", "H", "C", "H", "H", "O", "H", "C", "C", "H", "C", "H", "N", "C", "H"],
 "positions": [[0.09, 0.94, -1.93], [0.65, 0.67, -0.53], [1.93, -1.12, -0.38], [1.6, 1.2, -0.46], [-2.31, -0.19, -2.28], [-1.11, -0.01, 2.31], [2.29, -0.06, 1.91], [-1.11, 1.75, 0.22], [0.78, 0.56, -2.69], [0.35, -1.12, 1.11], [0.26, 1.75, 1.31], [-3.26, -0.63, -2.42], [1.18, -1.33, 3.27], [0.0, 2.01, -2.09], [-1.23, 0.33, -2.14], [-0.8, -0.13, 1.27], [-1.65, -0.54, 0.71], [-0.29, 1.14, 0.6], [0.07, -2.15, 1.29], [1.37, -0.82, 2.18], [0.89, -0.83, -0.28], [0.3, -1.43, -0.98]]}

Bonds of each atom but hydrogen, with their lengths:
C1: C2 1.53, H9 1.09, H14 1.09, C15 1.47
C2: C1 1.53, H4 1.09, C18 1.54, C21 1.54
C5: H12 1.06, C15 1.21
O7: N20 1.22
C10: C16 1.53, H19 1.08, N20 1.51, C21 1.52
O13: N20 1.22
C15: C1 1.47, C5 1.21
C16: H6 1.09, C10 1.53, H17 1.10, C18 1.52
C18: C2 1.54, H8 1.09, H11 1.09, C16 1.52
N20: O7 1.22, C10 1.51, O13 1.22
C21: C2 1.54, H3 1.08, C10 1.52, H22 1.09

Double bond: O7=N20
Triple bond: C5#C15

SMILES: C#CC[C@H]1CC[C@H]([N+](=O)[O-])C1

Atoms in the order of the SMILES: C5, C15, C1, C2, C18, C16, C10, N20, O7, O13, C21

{"atoms": ["H", "C", "C", "N", "H", "H", "C", "C", "H", "H", "C", "C", "H", "C", "H", "H", "F"],
 "positions": [[0.48, -2.06, 0.82], [0.07, 1.59, -1.8], [-1.16, -0.52, -0.63], [-1.19, 1.32, -2.18], [0.92, 0.59, 2.25], [-1.7, -1.35, -0.2], [0.14, -0.23, -0.24], [-1.78, 0.28, -1.59], [-2.79, 0.07, -1.91], [1.78, 1.13, -0.6], [0.83, -1.03, 0.83], [0.76, 0.86, -0.85], [0.54, 2.44, -2.29], [0.54, -0.43, 2.19], [1.91, -1.04, 0.66], [-0.53, -0.43, 2.4], [1.18, -1.17, 3.17]]}

Bonds of each atom but hydrogen, with their lengths:
C2: N4 1.34, C12 1.38, H13 1.09
C3: H6 1.08, C7 1.39, C8 1.39
N4: C2 1.34, C8 1.33
C7: C3 1.39, C11 1.50, C12 1.39
C8: C3 1.39, N4 1.33, H9 1.08
C11: H1 1.09, C7 1.50, C14 1.51, H15 1.09
C12: C2 1.38, C7 1.39, H10 1.08
C14: H5 1.09, C11 1.51, H16 1.09, F17 1.38
F17: C14 1.38

Aromatic bonds: C2:N4, C2:C12, C3:C7, C3:C8, N4:C8, C7:C12

SMILES: FCCc1ccncc1

Atoms in the order of the SMILES: F17, C14, C11, C7, C3, C8, N4, C2, C12

{"atoms": ["H", "H", "C", "H", "N", "C", "H", "H", "C", "H", "H", "N", "C", "H", "C", "H", "C", "C", "C", "H", "H", "O", "C", "O", "H", "H", "H"],
 "positions": [[-1.76, -1.17, -1.69], [1.79, 0.95, -1.5], [1.37, -0.8, 3.71], [1.03, 3.02, -2.62], [-1.97, 2.41, -3.39], [-0.83, -0.9, -2.19], [-0.8, -1.93, 0.3], [-0.84, 0.1, 2.59], [0.31, 2.37, -2.12], [-2.03, -0.68, 0.5], [0.7, -0.9, 4.56], [-0.08, 0.04, -1.38], [-0.98, -0.93, 0.69], [1.55, 0.26, 3.55], [-0.69, -0.9, 2.18], [2.31, -1.31, 3.9], [0.85, 0.94, -2.05], [-0.96, 2.42, -2.83], [0.73, -1.35, 2.46], [-1.36, -1.58, 2.71], [0.17, 2.74, -1.1], [1.3, -2.12, 1.73], [-0.09, 0.07, -0.03], [0.58, 0.89, 0.6], [-0.26, -1.81, -2.39], [-1.1, -0.42, -3.13], [1.03, 0.55, -3.05]]}

Bonds of each atom but hydrogen, with their lengths:
C3: H11 1.09, H14 1.09, H16 1.09, C19 1.51
N5: C18 1.15
C6: H1 1.09, N12 1.45, H25 1.09, H26 1.09
C9: H4 1.09, C17 1.53, C18 1.46, H21 1.09
N12: C6 1.45, C17 1.46, C23 1.35
C13: H7 1.09, H10 1.10, C15 1.52, C23 1.52
C15: H8 1.09, C13 1.52, C19 1.52, H20 1.09
C17: H2 1.09, C9 1.53, N12 1.46, H27 1.09
C18: N5 1.15, C9 1.46
C19: C3 1.51, C15 1.52, O22 1.20
O22: C19 1.20
C23: N12 1.35, C13 1.52, O24 1.23
O24: C23 1.23

Double bonds: C19=O22, C23=O24
Triple bond: N5#C18

SMILES: CC(=O)CCC(=O)N(C)CCC#N

Atoms in the order of the SMILES: C3, C19, O22, C15, C13, C23, O24, N12, C6, C17, C9, C18, N5

{"atoms": ["H", "C", "C", "C", "C", "C", "O", "H", "H", "C", "H", "C", "C", "H", "O", "H", "C", "H", "C", "H", "H", "H", "C", "H", "C", "H"],
 "positions": [[-1.11, -2.68, -0.13], [3.84, -0.5, -0.92], [-0.48, -0.73, 0.23], [1.43, 0.28, -2.09], [-1.62, -0.36, 1.07], [3.76, -0.29, -2.3], [0.42, 0.3, 0.08], [-1.01, 1.61, 1.5], [0.5, -2.21, -0.93], [2.56, 0.1, -2.88], [4.64, -0.42, -2.91], [-0.34, -1.94, -0.31], [1.52, 0.07, -0.72], [-4.38, 1.25, 0.82], [-3.94, 0.2, 2.61], [2.74, -0.48, 0.94], [-4.26, 1.39, 1.89], [-2.71, 1.73, 3.39], [-2.93, 1.19, 2.47], [4.77, -0.8, -0.47], [0.48, 0.58, -2.52], [-4.97, 2.05, 2.38], [2.71, -0.32, -0.13], [2.5, 0.27, -3.94], [-1.76, 0.84, 1.64], [-2.37, -1.12, 1.22]]}

Bonds of each atom but hydrogen, with their lengths:
C2: C6 1.40, H20 1.08, C23 1.39
C3: C5 1.46, O7 1.38, C12 1.33
C4: C10 1.39, C13 1.39, H21 1.09
C5: C3 1.46, C25 1.34, H26 1.08
C6: C2 1.40, C10 1.39, H11 1.08
O7: C3 1.38, C13 1.38
C10: C4 1.39, C6 1.39, H24 1.08
C12: H1 1.08, C3 1.33, H9 1.08
C13: C4 1.39, O7 1.38, C23 1.38
O15: C17 1.43, C19 1.42
C17: H14 1.09, O15 1.43, C19 1.46, H22 1.09
C19: O15 1.42, C17 1.46, H18 1.09, C25 1.48
C23: C2 1.39, C13 1.38, H16 1.08
C25: C5 1.34, H8 1.08, C19 1.48

Double bonds: C3=C12, C5=C25
Aromatic bonds: C2:C6, C2:C23, C4:C10, C4:C13, C6:C10, C13:C23

SMILES: C=C(/C=C/[C@H]1CO1)Oc1ccccc1

Atoms in the order of the SMILES: C12, C3, C5, C25, C19, C17, O15, O7, C13, C23, C2, C6, C10, C4